Electron affinities of radicals, calculated (isolated molecules, 298.15 K, from a machine-learned potential, ±0.5 kcal/mol)

radical	anion	electron affinity (kcal/mol)
[CH2]C(=O)C1CC1Oc1ccccc1	[CH2-]C(=O)C1CC1Oc1ccccc1	50.0
CC(=O)[C]1CC1Oc1ccccc1	CC(=O)[C-]1CC1Oc1ccccc1	54.3
CC(=O)[C]1CC1S	CC(=O)[C-]1CC1S	49.5
CC(=O)C1CC1[S]	CC(=O)C1CC1[S-]	53.9